## Conformers (computed, gas phase, atoms numbered as in the SMILES, hydrogens last, ±0.1 kcal/mol)

### C(=N\Cc1nc[nH]n1)/C1CCCCC1

conformer	shape	energy above the lowest (kcal/mol)
1	C1-N2-C3-C4 110°; N2-C3-C4-N5 -66°; N2-C1-C9-C10 -5°; C1 on C9 equatorial	0.00
2	C1-N2-C3-C4 108°; N2-C3-C4-N5 -63°; N2-C1-C9-C10 114°; C1 on C9 equatorial	0.03
3	C1-N2-C3-C4 -107°; N2-C3-C4-N5 67°; N2-C1-C9-C10 2°; C1 on C9 equatorial	0.13
4	C1-N2-C3-C4 -117°; N2-C3-C4-N5 -89°; N2-C1-C9-C10 121°; C1 on C9 equatorial	0.78
5	C1-N2-C3-C4 -119°; N2-C3-C4-N5 -91°; N2-C1-C9-C10 -3°; C1 on C9 equatorial	0.78

### C(=N/OC[C@]12CCC[C@@H]1CCCCO2)/C1CCC1

conformer	shape	energy above the lowest (kcal/mol)
1	C1-N2-O3-C4 176°; N2-O3-C4-C5 -178°; O3-C4-C5-C6 -63°; N2-C1-C15-C16 -63°	0.00
2	C1-N2-O3-C4 179°; N2-O3-C4-C5 178°; O3-C4-C5-C6 -63°; N2-C1-C15-C16 173°	0.21
3	C1-N2-O3-C4 -172°; N2-O3-C4-C5 -175°; O3-C4-C5-C6 179°; N2-C1-C15-C16 174°	0.28
4	C1-N2-O3-C4 -168°; N2-O3-C4-C5 -162°; O3-C4-C5-C6 61°; N2-C1-C15-C16 172°	0.35

### C(=N\OC[C@]12CCC[C@H]1CCCCO2)/C1CCC1

conformer	shape	energy above the lowest (kcal/mol)
1	C1-N2-O3-C4 177°; N2-O3-C4-C5 -94°; O3-C4-C5-C6 171°; N2-C1-C15-C16 -5°	0.00
2	C1-N2-O3-C4 180°; N2-O3-C4-C5 -91°; O3-C4-C5-C6 172°; N2-C1-C15-C16 1°	0.01
3	C1-N2-O3-C4 -175°; N2-O3-C4-C5 -174°; O3-C4-C5-C6 169°; N2-C1-C15-C16 -1°	0.31
4	C1-N2-O3-C4 -176°; N2-O3-C4-C5 -176°; O3-C4-C5-C6 -67°; N2-C1-C15-C16 -1°	0.32
5	C1-N2-O3-C4 -176°; N2-O3-C4-C5 95°; O3-C4-C5-C6 69°; N2-C1-C15-C16 108°	1.03

### C(=N\OC[C@]12CCC[C@@H]1CCCCO2)/C1CCC1

conformer	shape	energy above the lowest (kcal/mol)
1	C1-N2-O3-C4 169°; N2-O3-C4-C5 -94°; O3-C4-C5-C6 -56°; N2-C1-C15-C16 -129°	0.00
2	C1-N2-O3-C4 180°; N2-O3-C4-C5 178°; O3-C4-C5-C6 -61°; N2-C1-C15-C16 128°	0.13
3	C1-N2-O3-C4 176°; N2-O3-C4-C5 175°; O3-C4-C5-C6 -61°; N2-C1-C15-C16 -5°	0.60
4	C1-N2-O3-C4 178°; N2-O3-C4-C5 178°; O3-C4-C5-C6 -63°; N2-C1-C15-C16 -6°	1.05
5	C1-N2-O3-C4 -180°; N2-O3-C4-C5 -180°; O3-C4-C5-C6 54°; N2-C1-C15-C16 5°	1.06